Geometry and vibrations (calculated, isolated molecules, Å, at the energy minimum)

CN1CN[C@@]2(NC(=O)C[C@H](CC(F)(F)F)n3cnnn3)CCC[C@@H]12, C13H20F3N7O:

Frequencies (harmonic, cm-1): 14, 21, 28, 39, 50, 64, 73, 89, 110, 131, 171, 177, 183, 219, 230, 242, 249, 262, 294, 300, 308, 336, 354, 388, 424, 464, 485, 493, 521, 542, 550, 558, 589, 614, 629, 653, 676, 714, 730, 735, 750, 778, 791, 836, 862, 867, 891, 918, 921, 934, 959, 977, 984, 986, 1016, 1023, 1039, 1046, 1060, 1090, 1111, 1115, 1116, 1125, 1138, 1156, 1166, 1170, 1182, 1194, 1204, 1208, 1215, 1224, 1243, 1255, 1261, 1281, 1286, 1298, 1304, 1307, 1311, 1337, 1344, 1353, 1368, 1373, 1379, 1402, 1410, 1439, 1452, 1459, 1467, 1484, 1486, 1488, 1497, 1500, 1514, 1520, 1521, 1538, 1553, 1724, 2882, 2966, 3042, 3053, 3058, 3063, 3066, 3076, 3089, 3102, 3106, 3108, 3116, 3122, 3122, 3123, 3148, 3300, 3563, 3632
Zero-point energy: 223.9 kcal/mol
Entropy at 298.15 K (vibrations below 60 cm^-1 counted as 60): 648.4 J/(mol K)
Rotational constants (GHz): 0.455, 0.120, 0.107

44
C13H20F3N7O
H 2.8235 -1.5419 -0.9541
N -0.3673 0.2520 0.6419
C -1.5672 0.8410 0.0591
F 0.0130 -3.0163 1.3527
H -3.0361 -0.7600 0.1489
H -2.1713 4.5627 -1.5090
H 2.4576 0.0774 0.8414
H 3.6402 -1.6521 2.7806
F 1.8658 -3.7814 2.1377
F 0.6636 -4.9989 0.8265
C 0.5875 -0.3853 -0.0563
H -3.9026 0.1341 -2.2459
H 2.5175 -3.9756 -0.4975
C -2.3401 2.9870 0.7280
C 1.8143 -3.2148 -0.1635
N 5.5135 -2.3705 2.0682
N 5.8746 -2.7438 0.8136
C -1.2528 4.3830 -0.9339
C 2.5727 -1.9005 0.0414
H 1.5096 -1.0880 1.7618
C 1.8074 -0.7957 0.7555
H 1.0700 -3.0650 -0.9426
H -2.2013 3.6620 1.5729
H -1.1326 5.2029 -0.2269
H -4.1468 1.1966 -0.8699
C 1.0916 -3.7546 1.0414
C -2.4093 1.7365 -2.0583
H -3.1310 1.1869 1.3402
H -1.9028 -0.8542 -1.2073
H -0.4082 4.4002 -1.6206
C -2.4958 -0.1748 -0.5964
C 4.2575 -1.9999 1.9743
N 3.8526 -2.1308 0.7033
C -1.2780 1.9129 -1.0144
N -1.2584 3.1312 -0.2138
H -1.9733 1.3513 -2.9793
H -3.3250 3.1996 0.2723
O 0.5182 -0.6098 -1.2585
N 4.8916 -2.6062 -0.0092
H -2.9000 2.6780 -2.3019
H -0.3040 1.7729 -1.4765
H -0.2275 0.4648 1.6147
C -3.3848 0.7017 -1.4756
N -2.2264 1.5853 1.1350

CN1CN[C@@]23C[C@@H](C(F)(F)F)[C@@H](C(N)=O)C[C@@H]2NCC[C@@H]13, C13H21F3N4O:

Frequencies (harmonic, cm-1): 38, 48, 63, 85, 104, 117, 126, 168, 176, 201, 210, 241, 254, 268, 287, 303, 316, 335, 356, 376, 381, 416, 434, 464, 482, 483, 505, 533, 559, 570, 593, 601, 608, 639, 698, 727, 738, 762, 789, 818, 834, 856, 886, 894, 913, 954, 972, 983, 1003, 1031, 1044, 1066, 1074, 1083, 1102, 1117, 1124, 1132, 1137, 1149, 1160, 1166, 1173, 1190, 1197, 1204, 1222, 1227, 1250, 1264, 1264, 1284, 1298, 1309, 1314, 1332, 1339, 1346, 1347, 1366, 1368, 1385, 1389, 1408, 1420, 1426, 1447, 1454, 1466, 1476, 1486, 1487, 1498, 1503, 1515, 1520, 1560, 1634, 1762, 2900, 2939, 2942, 3030, 3035, 3044, 3049, 3051, 3060, 3062, 3070, 3072, 3082, 3088, 3115, 3117, 3122, 3533, 3534, 3592, 3727
Zero-point energy: 222.8 kcal/mol
Entropy at 298.15 K (vibrations below 60 cm^-1 counted as 60): 579.2 J/(mol K)
Rotational constants (GHz): 0.468, 0.265, 0.208

42
C13H21F3N4O
H 2.6528 -0.1153 -1.9453
H -3.3441 -3.3116 0.5930
C 0.2361 -0.8393 -0.7595
C -1.4468 -2.6832 1.0809
O -0.3299 -3.0231 1.4261
C 0.8619 0.1874 0.2051
C 0.3185 -0.0321 1.6272
N -2.4962 -3.5488 1.0730
H 0.8517 0.9649 -3.1234
H -1.7013 0.7153 1.4574
H 0.6178 -1.8258 -0.4898
H 0.7309 3.6587 0.3661
C -1.2852 -0.8781 -0.7171
H 0.7841 -0.9443 2.0007
H 3.7574 0.9669 -1.0757
H 0.5766 3.1044 2.8089
H 2.0754 2.6728 0.9424
F -1.3296 -2.9978 -1.7898
C 2.7254 0.6161 -1.1220
H -1.6842 0.1156 -0.9398
H -0.2392 1.7979 -0.7939
H 0.5630 -0.6254 -1.7756
H 0.3856 0.8757 3.4453
C -1.8389 -1.7612 -1.8101
N 1.7945 1.7216 -1.3497
H 2.6331 -0.8772 0.3017
F -1.5891 -1.2518 -3.0218
H -1.4823 -0.5196 2.6821
H -2.8801 -1.1544 0.6914
C 0.7370 1.6266 -0.3310
H -0.8000 2.4700 1.9191
C -1.7934 -1.2550 0.6802
F -3.1762 -1.8918 -1.7113
H 2.2255 2.0549 -3.3568
C 0.2885 2.3752 2.0522
H -2.2822 -4.5224 1.1996
C 1.3618 1.8548 -2.7233
H 0.6872 2.7048 -2.8106
N 2.3225 0.0772 0.1725
C -1.2094 -0.2378 1.6630
N 0.7167 1.0605 2.5080
C 1.0039 2.6745 0.7507

CN1CN[C@@]23C[C@@H](C(F)(F)F)[C@H](C(N)=O)C[C@@H]2NCC[C@H]13, C13H21F3N4O:

Frequencies (harmonic, cm-1): 42, 57, 64, 82, 98, 125, 132, 174, 176, 207, 214, 217, 244, 258, 263, 288, 319, 333, 347, 364, 378, 413, 438, 456, 482, 515, 530, 550, 568, 584, 589, 616, 637, 670, 695, 732, 746, 781, 812, 822, 850, 868, 872, 897, 921, 938, 953, 982, 988, 1005, 1036, 1040, 1080, 1091, 1092, 1097, 1107, 1135, 1140, 1153, 1161, 1172, 1188, 1193, 1198, 1218, 1223, 1232, 1246, 1263, 1275, 1288, 1302, 1317, 1327, 1339, 1354, 1357, 1369, 1374, 1382, 1386, 1394, 1405, 1410, 1424, 1454, 1459, 1466, 1481, 1491, 1500, 1502, 1504, 1507, 1538, 1546, 1630, 1749, 2831, 2931, 2989, 3001, 3022, 3041, 3044, 3055, 3072, 3074, 3077, 3088, 3094, 3102, 3108, 3121, 3136, 3492, 3517, 3608, 3748
Zero-point energy: 223.1 kcal/mol
Entropy at 298.15 K (vibrations below 60 cm^-1 counted as 60): 579.4 J/(mol K)
Rotational constants (GHz): 0.429, 0.304, 0.209

42
C13H21F3N4O
H 2.3858 2.2088 0.8513
H -1.6466 -1.5345 0.1875
C -3.1427 -0.0268 -0.9746
H -2.1719 1.9871 0.2020
H 2.2117 0.2711 -1.2495
H 2.1362 -1.4441 0.4279
O -3.3587 -0.2562 0.2046
H -0.1654 0.2525 -2.6551
H 0.0589 1.6159 1.2777
H 1.2302 -2.3199 2.5447
N -4.0082 -0.4039 -1.9455
H 3.0804 -0.8387 3.1996
C -0.7496 2.8612 -1.0121
H -3.8133 -0.2497 -2.9154
F -0.0423 2.6519 -2.1262
N 2.2146 0.2633 1.6545
C 0.6396 -0.0149 -0.0041
C 3.3816 -0.1916 2.3776
H 0.6479 -3.3105 0.4096
H -1.3445 -1.0585 -2.6384
N -0.8265 -1.9835 -0.2021
H -0.1015 -1.1678 2.4686
C -0.8511 -0.3071 -2.0198
H 0.7653 -1.5756 -1.4583
H -2.2159 1.3117 -2.3141
H 3.6006 1.0739 0.2345
F 0.0186 3.5550 -0.1688
F -1.7615 3.6802 -1.3746
H -1.0818 0.2955 1.2565
N 1.6785 0.8394 -0.6006
H 4.0814 -0.7483 1.7333
H -0.8069 -3.3045 1.3924
C -1.8963 0.6891 -1.4746
C 2.5528 1.1789 0.5363
C -0.4201 0.8867 0.6275
C -1.3294 1.6062 -0.3767
C 1.4555 -0.7975 1.0222
C -0.1002 -2.6599 0.8719
C -0.0267 -1.0108 -0.9503
C 0.6146 -1.7267 1.8651
H -4.8027 -0.9591 -1.6853
H 3.9097 0.6614 2.8009